Geometry (calculated, gas phase, Å, at the energy minimum)

22
C6H13NOS
H -1.1153 2.0086 -0.2423
H 1.1338 -1.4852 1.4266
C 1.3155 -1.0103 -1.5917
C -0.3832 -1.9946 -0.3092
C -0.3033 1.6841 0.4287
N 0.1615 0.3515 0.0625
H 0.0817 0.6955 -2.0261
H 2.1075 -1.2946 -0.8937
C 0.7948 0.3700 -1.2510
C -0.9260 -0.6140 0.0293
H 0.0464 1.4551 2.5408
H 0.5325 2.3665 0.2673
H 1.6258 1.0764 -1.2336
H -1.0045 2.8121 2.1153
H -1.6328 1.1738 2.0747
H 1.7091 -1.0361 -2.6048
S 0.6240 -2.6677 1.0574
H -1.2028 -2.6999 -0.4254
H -1.4248 -0.6511 0.9944
O 0.2770 -1.9770 -1.5518
H -1.6657 -0.3437 -0.7427
C -0.7514 1.7804 1.8753

Structure: CCN1CCO[C@@H](S)C1

19
C4H9O5P
C -1.1709 1.3823 -0.7408
C -0.3502 0.4757 0.1136
H -1.5465 3.3187 -1.4762
H -2.0233 0.9307 -1.2348
O 0.0995 -0.5979 -0.7618
P 1.2075 -1.6346 -0.3710
H -0.0587 3.1357 -0.3959
H -0.0431 -1.5537 1.9059
O -0.3566 -0.7070 2.2562
O 0.9063 -2.6201 0.6596
O 1.5152 -2.3013 -1.7585
C -0.9122 2.6799 -0.8797
H 2.9116 -1.0402 0.7561
O 2.4499 -0.7137 -0.0209
H 1.5654 -1.6750 -2.4850
C -1.1527 -0.0819 1.2816
H -1.9249 -0.7516 0.8898
H -1.6462 0.7594 1.7671
H 0.5302 0.9946 0.4949

Structure: C=C[C@@H](CO)OP(=O)(O)O

46
C13H22N6O5
H 1.1711 -0.9476 4.0834
H 0.8909 4.3318 1.1987
N 0.7644 0.6218 -0.4029
C -1.0691 1.5454 1.9235
H 0.8274 -3.1731 -4.2527
H 0.9963 -2.9561 -2.5115
H -1.8731 1.0664 1.3742
H -1.3254 -2.6008 1.0674
C 2.7355 -0.3543 2.7101
H 2.2738 -0.8347 1.8494
H -2.5454 -2.1062 0.0382
H -1.0290 -1.2186 -5.0765
H -1.4272 -2.9343 -5.2720
O -2.8180 -2.3287 -2.2149
H 2.1522 0.4239 4.6421
O 0.1584 -1.5060 -0.7436
C -0.3139 -0.2899 -0.6395
N 2.0380 2.2696 0.1508
C 0.8083 1.8194 0.2471
H 1.0445 3.2385 2.5729
C -0.8528 -2.6132 -0.8881
H 3.2288 0.5588 2.3820
C -1.5054 -2.0770 -4.6022
O -1.4476 0.0858 -0.7229
H -0.1733 -3.4602 -0.9154
H -2.0567 3.6749 0.5782
O -0.3803 -0.7318 2.2720
H -1.7358 2.4172 -0.6249
C -1.2747 3.1629 0.0167
N 2.7388 1.3539 -0.5741
C -0.2894 2.5247 1.0046
H 3.4890 -1.0302 3.1127
H -0.7594 3.8998 -0.5983
N -1.7572 -2.7250 0.1639
H -2.5501 -1.8608 -4.4118
C 1.7061 -0.0532 3.7745
C 0.5911 -2.5175 -3.4146
C 0.3515 3.6378 1.8383
H -0.4416 4.1781 2.3552
N -0.8491 -2.3620 -3.3408
C -0.2228 0.4443 2.5104
C -1.6046 -2.4262 -2.2184
N 2.0034 0.3599 -0.8997
H 1.0826 -1.5565 -3.5727
O 0.7481 0.9175 3.2946
H -1.4987 2.1315 2.7366

Structure: CCOC(=O)CC(C)(C)c1nnnn1C(=O)O[C@@H](N)C(=O)N(C)C

30
C12H13F2NO2
C 0.6801 -2.5029 1.1062
H -0.0229 1.3988 0.6632
H 2.8978 -0.2277 -2.3865
H 2.9441 1.3286 -3.1995
H -0.5675 2.8978 -2.0708
C -1.1666 -1.0177 1.4645
H -3.8594 -2.1744 2.3765
C 0.9546 1.5354 -1.2541
C 1.0086 0.7169 -2.5474
C -3.0252 -1.7863 2.9603
C 0.0719 0.8140 -0.2546
C 0.0498 -1.2789 0.8537
H -1.3801 -3.9451 3.1571
O -0.0178 0.3674 -3.0840
C 0.3929 2.8921 -1.5678
H 1.6294 -2.7111 0.6290
C 2.3687 0.4078 -3.0981
C -0.9948 -3.1787 2.4999
F -3.2519 -0.4604 3.1581
H 2.2847 -0.0937 -4.0567
H -1.6971 -0.0901 1.3176
H 0.5603 4.9893 -1.5114
C 1.0057 4.0359 -1.2689
H -0.9167 0.6490 -0.6898
O 0.7016 -0.4320 0.0204
H 1.9664 4.0459 -0.7709
H 1.9561 1.6392 -0.8344
C -1.6913 -1.9964 2.3070
F -3.0603 -2.3907 4.1741
N 0.1788 -3.4317 1.9073

Structure: C=C[C@@H](COc1cncc(C(F)F)c1)C(C)=O